Electron affinities of radicals, calculated (isolated molecules, 298.15 K, ±0.02 eV)

radical: anion, electron affinity (eV)
- C=CN1CCC([NH])C1: C=CN1CCC([NH-])C1, 1.177
- C=CN1CCC([S])C1: C=CN1CCC([S-])C1, 2.427